Enthalpies of isomers (calculated, isolated molecules, 298.15 K)

C7H9N7O2 (±3 kJ/mol):

| isomer | ΔH relative to the lowest isomer listed (kJ/mol) |
| --- | --- |
| CC(C)(C(=O)Nc1nnn[nH]1)c1ncon1 | 0.0 |
| C#CN1CO[C@H](NC(=O)c2nnn[nH]2)[C@H]1N | 162.5 |
| C[C@@H]([C@H](C)c1nnno1)n1nnnc1C=O | 180.1 |
| OC[C@H](NCc1cnncn1)c1nnon1 | 256.3 |

C12H23N7OS (±1.3 kJ/mol):

| isomer | ΔH relative to the lowest isomer listed (kJ/mol) |
| --- | --- |
| CCN(C(C)=O)c1nnn(CS[C@H]2C[C@H](CN)CCN2)n1 | 0.0 |
| CCN(C(C)=O)c1nnn(CS[C@H]2C[C@@H](CN)CCN2)n1 | 1.7 |

C17H15N3S (±1.3 kJ/mol):

| isomer | ΔH relative to the lowest isomer listed (kJ/mol) |
| --- | --- |
| C(=N\c1ccc2c(c1)CCNC2)/c1ccnc2cscc12 | 0.0 |
| C(=N/c1ccc2c(c1)CCNC2)/c1ccnc2cscc12 | 23.5 |

C17H32N2O2SSi (±1.4 kJ/mol):

| isomer | ΔH relative to the lowest isomer listed (kJ/mol) |
| --- | --- |
| C#C[C@H]1C[C@@H](NS(=O)(=O)[C@@H]2CC[C@H]([Si](C)(C)C)CC2)[C@@H]1N(C)C | 0.0 |
| C#C[C@H]1C[C@H](NS(=O)(=O)[C@@H]2CC[C@@H]([Si](C)(C)C)CC2)[C@H]1N(C)C | 1.5 |
| C#C[C@H]1C[C@H](NS(=O)(=O)[C@@H]2CC[C@H]([Si](C)(C)C)CC2)[C@@H]1N(C)C | 1.6 |
| C#C[C@H]1C[C@@H](NS(=O)(=O)[C@@H]2CC[C@H]([Si](C)(C)C)CC2)[C@H]1N(C)C | 6.9 |